Calculated bond strengths (gas phase, 298.15 K, some bonds left out, ±0.6 kcal/mol)

CSc1ccc2c(C=O)c[nH]c2c1

bond  radicals formed                                    bond dissociation enthalpy (kcal/mol)
C-S   methyl radical ([CH3]) + O=Cc1c[nH]c2cc([S])ccc12  65.8
C-S   C[S] + O=Cc1c[nH]c2c[c]ccc12                       86.4
C-C   CSc1ccc2[c]c[nH]c2c1 + formyl radical ([CH]=O)     108.8
C-H   [CH2]Sc1ccc2c(C=O)c[nH]c2c1 + hydrogen atom ([H])  93.6
C-H   CSc1[c]cc2c(C=O)c[nH]c2c1 + hydrogen atom ([H])    112.5
C-H   CSc1c[c]c2c(C=O)c[nH]c2c1 + hydrogen atom ([H])    114.6
C-H   CSc1ccc2c([C]=O)c[nH]c2c1 + hydrogen atom ([H])    90.4
C-H   CSc1ccc2c(C=O)[c][nH]c2c1 + hydrogen atom ([H])    119.6
N-H   CSc1ccc2c(c1)[N]C=C2C=O + hydrogen atom ([H])      91.4
C-H   CSc1[c]c2[nH]cc(C=O)c2cc1 + hydrogen atom ([H])    113.3

CSc1ccc2c(CN)c[nH]c2c1

bond  radicals formed                                    bond dissociation enthalpy (kcal/mol)
C-S   methyl radical ([CH3]) + NCc1c[nH]c2cc([S])ccc12   64.3
C-S   C[S] + NCc1c[nH]c2c[c]ccc12                        86.3
C-C   CSc1ccc2[c]c[nH]c2c1 + [CH2]N                      102.6
C-N   [CH2]c1c[nH]c2cc(SC)ccc12 + amino radical ([NH2])  72.6
C-H   [CH2]Sc1ccc2c(CN)c[nH]c2c1 + hydrogen atom ([H])   93.4
C-H   CSc1[c]cc2c(CN)c[nH]c2c1 + hydrogen atom ([H])     112.6
C-H   CSc1c[c]c2c(CN)c[nH]c2c1 + hydrogen atom ([H])     112.5
C-H   CSc1ccc2c([CH]N)c[nH]c2c1 + hydrogen atom ([H])    82.4
N-H   CSc1ccc2c(C[NH])c[nH]c2c1 + hydrogen atom ([H])    100.2
C-H   CSc1ccc2c(CN)[c][nH]c2c1 + hydrogen atom ([H])     119.3
N-H   CSc1ccc2c(c1)[N]C=C2CN + hydrogen atom ([H])       88.8
C-H   CSc1[c]c2[nH]cc(CN)c2cc1 + hydrogen atom ([H])     113.1

CSc1ccc2c(Cl)c[nH]c2c1

bond  radicals formed                                   bond dissociation enthalpy (kcal/mol)
C-S   methyl radical ([CH3]) + [S]c1ccc2c(Cl)c[nH]c2c1  64.8
C-S   C[S] + Clc1c[nH]c2c[c]ccc12                       86.1
C-Cl  CSc1ccc2[c]c[nH]c2c1 + chlorine atom ([Cl])       101.6
C-H   [CH2]Sc1ccc2c(Cl)c[nH]c2c1 + hydrogen atom ([H])  93.1
C-H   CSc1[c]cc2c(Cl)c[nH]c2c1 + hydrogen atom ([H])    112.5
C-H   CSc1c[c]c2c(Cl)c[nH]c2c1 + hydrogen atom ([H])    113.7
C-H   CSc1ccc2c(Cl)[c][nH]c2c1 + hydrogen atom ([H])    120.9
N-H   CSc1ccc2c(c1)[N]C=C2Cl + hydrogen atom ([H])      86.4
C-H   CSc1[c]c2[nH]cc(Cl)c2cc1 + hydrogen atom ([H])    112.9

CSc1ccc2c(N(C)C)c[nH]c2c1

bond  radicals formed                                      bond dissociation enthalpy (kcal/mol)
C-S   methyl radical ([CH3]) + CN(C)c1c[nH]c2cc([S])ccc12  64.3
C-S   C[S] + CN(C)c1c[nH]c2c[c]ccc12                       86.4
C-N   CSc1ccc2[c]c[nH]c2c1 + C[N]C                         99.7
C-N   C[N]c1c[nH]c2cc(SC)ccc12 + methyl radical ([CH3])    64.6
C-H   [CH2]Sc1ccc2c(N(C)C)c[nH]c2c1 + hydrogen atom ([H])  93.3
C-H   CSc1[c]cc2c(N(C)C)c[nH]c2c1 + hydrogen atom ([H])    113.6
C-H   CSc1c[c]c2c(N(C)C)c[nH]c2c1 + hydrogen atom ([H])    112.3
C-H   [CH2]N(C)c1c[nH]c2cc(SC)ccc12 + hydrogen atom ([H])  91.9
C-H   CSc1ccc2c(N(C)C)[c][nH]c2c1 + hydrogen atom ([H])    109.7
N-H   CSc1ccc2c(c1)[N]C=C2N(C)C + hydrogen atom ([H])      79.5
C-H   CSc1[c]c2[nH]cc(N(C)C)c2cc1 + hydrogen atom ([H])    113.1

CSc1ccc2c(SC)c[nH]c2c1

bond  radicals formed                                   bond dissociation enthalpy (kcal/mol)
C-S   methyl radical ([CH3]) + CSc1c[nH]c2cc([S])ccc12  64.9
C-S   C[S] + CSc1c[nH]c2c[c]ccc12                       86.4
C-S   CSc1ccc2[c]c[nH]c2c1 + C[S]                       94.1
C-S   CSc1ccc2c([S])c[nH]c2c1 + methyl radical ([CH3])  61.6
C-H   [CH2]Sc1ccc2c(SC)c[nH]c2c1 + hydrogen atom ([H])  93.4
C-H   CSc1[c]cc2c(SC)c[nH]c2c1 + hydrogen atom ([H])    112.7
C-H   CSc1c[c]c2c(SC)c[nH]c2c1 + hydrogen atom ([H])    113.6
C-H   [CH2]Sc1c[nH]c2cc(SC)ccc12 + hydrogen atom ([H])  94.3
C-H   CSc1ccc2c(SC)[c][nH]c2c1 + hydrogen atom ([H])    120.1
N-H   CSC1=C[N]c2cc(SC)ccc21 + hydrogen atom ([H])      84.3
C-H   CSc1[c]c2[nH]cc(SC)c2cc1 + hydrogen atom ([H])    113.1

Cc1c[nH]c2cc(-c3ccccc3)ccc12

bond  radicals formed                                         bond dissociation enthalpy (kcal/mol)
C-C   methyl radical ([CH3]) + [c]1c[nH]c2cc(-c3ccccc3)ccc12  110.6
C-C   Cc1c[nH]c2c[c]ccc12 + phenyl radical ([c]1ccccc1)       118.2
C-H   [CH2]c1c[nH]c2cc(-c3ccccc3)ccc12 + hydrogen atom ([H])  89.1
C-H   Cc1[c][nH]c2cc(-c3ccccc3)ccc12 + hydrogen atom ([H])    119.1
N-H   CC1=C[N]c2cc(-c3ccccc3)ccc21 + hydrogen atom ([H])      89.2
C-H   Cc1c[nH]c2[c]c(-c3ccccc3)ccc12 + hydrogen atom ([H])    113.4
C-H   Cc1c[nH]c2cc(-c3[c]cccc3)ccc12 + hydrogen atom ([H])    112.3
C-H   Cc1c[nH]c2cc(-c3c[c]ccc3)ccc12 + hydrogen atom ([H])    112.4
C-H   Cc1c[nH]c2cc(-c3cc[c]cc3)ccc12 + hydrogen atom ([H])    112.9
C-H   Cc1c[nH]c2cc(-c3ccccc3)[c]cc12 + hydrogen atom ([H])    112.8
C-H   Cc1c[nH]c2cc(-c3ccccc3)c[c]c12 + hydrogen atom ([H])    113.0

Cc1c[nH]c2cc(C(=O)O)ccc12

bond  radicals formed                                      bond dissociation enthalpy (kcal/mol)
C-C   methyl radical ([CH3]) + O=C(O)c1ccc2[c]c[nH]c2c1    110.9
C-C   Cc1c[nH]c2c[c]ccc12 + O=[C]O                         108.5
C-O   Cc1c[nH]c2cc([C]=O)ccc12 + hydroxyl radical ([OH])   109.0
C-H   [CH2]c1c[nH]c2cc(C(=O)O)ccc12 + hydrogen atom ([H])  89.6
C-H   Cc1[c][nH]c2cc(C(=O)O)ccc12 + hydrogen atom ([H])    119.2
N-H   CC1=C[N]c2cc(C(=O)O)ccc21 + hydrogen atom ([H])      91.4
C-H   Cc1c[nH]c2[c]c(C(=O)O)ccc12 + hydrogen atom ([H])    115.6
O-H   Cc1c[nH]c2cc(C([O])=O)ccc12 + hydrogen atom ([H])    108.8
C-H   Cc1c[nH]c2cc(C(=O)O)[c]cc12 + hydrogen atom ([H])    114.1
C-H   Cc1c[nH]c2cc(C(=O)O)c[c]c12 + hydrogen atom ([H])    113.3

Cc1c[nH]c2cc(C(C)(C)C)ccc12

bond  radicals formed                                        bond dissociation enthalpy (kcal/mol)
C-C   methyl radical ([CH3]) + CC(C)(C)c1ccc2[c]c[nH]c2c1    110.4
C-C   Cc1c[nH]c2c[c]ccc12 + tert-butyl radical (C[C](C)C)    98.3
C-C   C[C](C)c1ccc2c(C)c[nH]c2c1 + methyl radical ([CH3])    75.5
C-H   [CH2]c1c[nH]c2cc(C(C)(C)C)ccc12 + hydrogen atom ([H])  89.0
N-H   CC1=C[N]c2cc(C(C)(C)C)ccc21 + hydrogen atom ([H])      89.5
C-H   Cc1c[nH]c2[c]c(C(C)(C)C)ccc12 + hydrogen atom ([H])    112.1
C-H   [CH2]C(C)(C)c1ccc2c(C)c[nH]c2c1 + hydrogen atom ([H])  102.0
C-H   Cc1c[nH]c2cc(C(C)(C)C)[c]cc12 + hydrogen atom ([H])    111.6
C-H   Cc1c[nH]c2cc(C(C)(C)C)c[c]c12 + hydrogen atom ([H])    112.7